## Isomers (calculated, gas phase, 298.15 K, ±0.3 kcal/mol)

### C13H15FOS

isomer	ΔH relative to the lowest isomer listed (kcal/mol)
C=C[C@H](CF)S/C=C/c1ccc(OC)cc1	0.0
C=C[C@H](CF)S/C=C\c1ccc(OC)cc1	0.7

### C11H11F3N4O3S3

isomer	ΔH relative to the lowest isomer listed (kcal/mol)
NCc1cscc1Cc1nsc(/C(=C\OC(F)(F)F)S(N)(=O)=O)n1	0.0
NCc1cscc1Cc1nsc(/C(=C/OC(F)(F)F)S(N)(=O)=O)n1	8.3